## Calculated enthalpies of isomers of C5H7NO2 (gas phase, 298.15 K, from a machine-learned potential, ±1.5 kJ/mol)

isomer: relative enthalpy (kJ/mol)
COC(=O)C1=C[C@H]1N: 127.7
CCOc1cnoc1: 93.2
C#CCC(=O)[C@H](N)O: 66.7
O=CC/C=N/CC=O: 16.3
COc1ccc(N)o1: 0.0